## Computed bonds broken and formed (gas phase, 298.15 K, bond dissociation enthalpies in kJ/mol, from a machine-learned potential, ±2 kJ/mol)

CC(=O)CC1C(=O)NC1C(C)C + N -> CC(C)N + CC(=O)CC1CNC1=O; broken C-C in CC(=O)CC1C(=O)NC1C(C)C 371.8, N-H in N 448.6; formed C-N in CC(C)N 359.6, C-H in CC(=O)CC1CNC1=O 411.4; ΔH 820.4 - 771.0 = 49.4 kJ/mol

NC(=O)c1cc(F)no1 + O -> Oc1cc(F)no1 + NC=O; broken C-C in NC(=O)c1cc(F)no1 448.1, O-H in O 496.4; formed C-O in Oc1cc(F)no1 501.4, C-H in NC=O 392.6; ΔH 944.5 - 894.0 = 50.5 kJ/mol

CC(Br)C(=O)O + N -> NCC(Br)C(=O)O + [H][H]; broken C-H in CC(Br)C(=O)O 417.5, N-H in N 448.6; formed C-N in NCC(Br)C(=O)O 360.2, H-H in [H][H] 435.4; ΔH 866.1 - 795.6 = 70.5 kJ/mol